Computed isomers (gas phase, 298.15 K)

C4H2Br2N2 (±1.5 kJ/mol):

isomer: ΔH relative to the lowest isomer listed (kJ/mol)
Brc1ccc(Br)nn1: 98
Brc1cnc(Br)cn1: 18
Brc1cnc(Br)nc1: 10
Brc1ccnc(Br)n1: 0

C12H14O2 (±1 kJ/mol):

CC(=O)O[C@H]1C[C@H]1Cc1ccccc1: 4
CC(=O)O[C@H]1C[C@@H]1Cc1ccccc1: 0

C5H9ClS (±1.4 kJ/mol):

CCCC(=S)CCl: 77
CS[C@H]1CC[C@@H]1Cl: 97
Cl[C@H]1CCCSC1: 0
ClCSCC1CC1: 124

C5H6ClFS (±1.5 kJ/mol):

C=C[C@H](F)S/C=C\Cl: 0
C=C[C@H](Cl)S/C=C\F: 12

C20H28O3S (±1.4 kJ/mol):

c1cc2c(c(O[C@]34CCCCC[C@H]3COCOCC4)c1)SCCC2: 1
c1cc2c(c(O[C@]34CCCCC[C@@H]3COCOCC4)c1)SCCC2: 0

C15H18N6O2 (±1.4 kJ/mol):

C[C@H](C/C=N/O)c1ccc(/C=C/n2ncnc2C(N)=O)cc1N: 3
C[C@H](C/C=N\O)c1ccc(/C=C\n2ncnc2C(N)=O)cc1N: 33
C[C@H](C/C=N\O)c1ccc(/C=C/n2ncnc2C(N)=O)cc1N: 0
C[C@H](C/C=N/O)c1ccc(/C=C\n2ncnc2C(N)=O)cc1N: 25

C6H7NO3S2 (±2 kJ/mol):

CS(=O)(=O)c1ccc(C(N)=O)s1: 16
CC(=O)c1nc(S(C)(=O)=O)cs1: 61
C[S@](=O)N(C(=O)O)c1cccs1: 57
CC(=O)c1scnc1S(C)(=O)=O: 77
CC(=O)CS(=O)(=O)c1cncs1: 93
CS(=O)(=O)[C@H]1COc2csnc21: 126
CC(=O)c1csc(S(C)(=O)=O)n1: 70
CC(=O)c1csnc1S(C)(=O)=O: 86
CS(=O)(=O)c1cscc1C(N)=O: 0

C4H7NO3 (±1.5 kJ/mol):

COC(=O)[C@H](C)N=O: 49
O=NCCCC(=O)O: 0
C[C@H](CC=O)[N+](=O)[O-]: 106
COC(=O)CCN=O: 40